Conformers (computed, gas phase, atoms numbered as in the SMILES, hydrogens last, ±0.004 eV):

C=C[C@H](OC(=O)CCC(=O)O)c1ccccc1

conformer,shape,relative energy (eV)
1,C1-C2-C3-O4 132°; C2-C3-O4-C5 154°; C3-O4-C5-O6 -3°; O4-C5-C7-C8 159°; C5-C7-C8-C9 -67°,0.000
2,C1-C2-C3-O4 128°; C2-C3-O4-C5 162°; C3-O4-C5-O6 -2°; O4-C5-C7-C8 -152°; C5-C7-C8-C9 66°,0.002
3,C1-C2-C3-O4 2°; C2-C3-O4-C5 154°; C3-O4-C5-O6 0°; O4-C5-C7-C8 23°; C5-C7-C8-C9 60°,0.033
4,C1-C2-C3-O4 123°; C2-C3-O4-C5 82°; C3-O4-C5-O6 0°; O4-C5-C7-C8 -179°; C5-C7-C8-C9 178°,0.056
5,C1-C2-C3-O4 -115°; C2-C3-O4-C5 86°; C3-O4-C5-O6 3°; O4-C5-C7-C8 -175°; C5-C7-C8-C9 -179°,0.056

FC(F)(F)c1cccc(CNc2ccnnc2)c1

conformer,shape,relative energy (eV)
1,F1-C2-C5-C6 -33°; C8-C9-C10-N11 -152°; C9-C10-N11-C12 77°; C10-N11-C12-C13 -15°,0.000
2,F1-C2-C5-C6 -25°; C8-C9-C10-N11 -79°; C9-C10-N11-C12 -176°; C10-N11-C12-C13 -16°,0.025
3,F1-C2-C5-C6 -147°; C8-C9-C10-N11 113°; C9-C10-N11-C12 -175°; C10-N11-C12-C13 -16°,0.026
4,F1-C2-C5-C6 -150°; C8-C9-C10-N11 -149°; C9-C10-N11-C12 78°; C10-N11-C12-C13 167°,0.036
5,F1-C2-C5-C6 -27°; C8-C9-C10-N11 27°; C9-C10-N11-C12 78°; C10-N11-C12-C13 166°,0.037

O/N=C/c1nccc2cncnc12

conformer,shape,relative energy (eV)
1,H14-O1-N2-C3 180°; N2-C3-C4-N5 -2°,0.000
2,H14-O1-N2-C3 -180°; N2-C3-C4-N5 -179°,0.064

O/N=C\c1nccc2cncnc12

conformer,shape,relative energy (eV)
1,H14-O1-N2-C3 0°; N2-C3-C4-N5 0°; hydrogen bond O1-H···N5 1.74 Å,0.000
2,H14-O1-N2-C3 -179°; N2-C3-C4-N5 -118°,0.206
3,H14-O1-N2-C3 176°; N2-C3-C4-N5 30°,0.229

C=CO[C@H](C#CC)/C=C/c1ccc(C)cc1

conformer,shape,relative energy (eV)
1,C1-C2-O3-C4 3°; C2-O3-C4-C5 -73°; O3-C4-C8-C9 -120°; C8-C9-C10-C11 -171°,0.000
2,C1-C2-O3-C4 -1°; C2-O3-C4-C5 -161°; O3-C4-C8-C9 -130°; C8-C9-C10-C11 -169°,0.040
3,C1-C2-O3-C4 -9°; C2-O3-C4-C5 -155°; O3-C4-C8-C9 5°; C8-C9-C10-C11 178°,0.057
4,C1-C2-O3-C4 173°; C2-O3-C4-C5 54°; O3-C4-C8-C9 -8°; C8-C9-C10-C11 -7°,0.066
5,C1-C2-O3-C4 -173°; C2-O3-C4-C5 -167°; O3-C4-C8-C9 -119°; C8-C9-C10-C11 -173°,0.069

C=CO[C@H](C#CC)/C=C\c1ccc(C)cc1

conformer,shape,relative energy (eV)
1,C1-C2-O3-C4 3°; C2-O3-C4-C5 -73°; O3-C4-C8-C9 -138°; C8-C9-C10-C11 -37°,0.000
2,C1-C2-O3-C4 0°; C2-O3-C4-C5 -161°; O3-C4-C8-C9 -134°; C8-C9-C10-C11 -41°,0.006
3,C1-C2-O3-C4 1°; C2-O3-C4-C5 -73°; O3-C4-C8-C9 -98°; C8-C9-C10-C11 -144°,0.007
4,C1-C2-O3-C4 1°; C2-O3-C4-C5 -73°; O3-C4-C8-C9 -98°; C8-C9-C10-C11 -143°,0.008
5,C1-C2-O3-C4 2°; C2-O3-C4-C5 -73°; O3-C4-C8-C9 -98°; C8-C9-C10-C11 -142°,0.008